Enthalpies of isomers (calculated, gas phase, 298.15 K)

C5H10O2S2 (±0.19 kcal/mol):

| isomer | ΔH relative to the lowest isomer listed (kcal/mol) |
| --- | --- |
| C[S@@](=O)CSC[C@@H]1CO1 | 0.0 |
| C[S@@](=O)CSC[C@H]1CO1 | 0.5 |

C8H15N3O2SSi (±0.7 kcal/mol):

| isomer | ΔH relative to the lowest isomer listed (kcal/mol) |
| --- | --- |
| C[Si](C)(C)CS(=O)(=O)c1cncnc1N | 0.0 |
| C[Si](C)(C)[C@@H]1SC[C@@H]1OCc1nnno1 | 75.8 |

C16H26ClNO2S3 (±0.3 kcal/mol):

| isomer | ΔH relative to the lowest isomer listed (kcal/mol) |
| --- | --- |
| CS[C@@H]1CCCC[C@@H](C(=O)[C@]23COS[C@H]2[C@H](Cl)CC[C@H]3S)NC1 | 0.0 |
| CS[C@@H]1CCCC[C@H](C(=O)[C@@]23COS[C@@H]2[C@@H](Cl)CC[C@H]3S)NC1 | 0.5 |
| CS[C@@H]1CCCC[C@H](C(=O)[C@@]23COS[C@@H]2[C@H](Cl)CC[C@@H]3S)NC1 | 1.6 |
| CS[C@@H]1CCCC[C@@H](C(=O)[C@@]23COS[C@H]2[C@@H](Cl)CC[C@H]3S)NC1 | 9.2 |

C16H30N4O2S2 (±0.3 kcal/mol):

| isomer | ΔH relative to the lowest isomer listed (kcal/mol) |
| --- | --- |
| CS[C@@H]1C[C@@H](NC(C)=O)[C@@H](N)[C@](N)(C(=O)NCC[C@H]2CCCS2)C1 | 0.0 |
| CS[C@@H]1C[C@@H](NC(C)=O)[C@@H](N)[C@@](N)(C(=O)NCC[C@@H]2CCCS2)C1 | 0.6 |
| CS[C@@H]1C[C@@H](NC(C)=O)[C@H](N)[C@](N)(C(=O)NCC[C@H]2CCCS2)C1 | 2.8 |

C13H12ClN7O2S (±0.3 kcal/mol):

| isomer | ΔH relative to the lowest isomer listed (kcal/mol) |
| --- | --- |
| CSC[C@@H](/C=N\O)N(C(=O)c1cccc(Cl)c1C#N)c1nn[nH]n1 | 0.0 |
| CSC[C@@H](/C=N/O)N(C(=O)c1cccc(Cl)c1C#N)c1nn[nH]n1 | 1.8 |

C10H17NO2 (±0.6 kcal/mol):

| isomer | ΔH relative to the lowest isomer listed (kcal/mol) |
| --- | --- |
| CC(C)(C)C/C=C/C(=O)CC(N)=O | 0.0 |
| CC(C)(C)CC(=O)/C=C\CC(N)=O | 1.7 |
| CC(=O)NCC(=O)/C=C/CC(C)C | 5.9 |
| CC(=O)NC/C=C\C(=O)CC(C)C | 8.2 |
| C=C(C)CN(C)C(=O)CCC(C)=O | 12.0 |
| CC(=O)CCNC(=O)CC1CCC1 | 13.0 |
| C=CCCC(=O)N(C)CCC(C)=O | 17.6 |
| CC(=O)CCC(=O)N(C)CC1CC1 | 22.2 |
| CC(=O)CN(C)C(=O)CC1CCC1 | 23.0 |
| C=C(C)/C=N/OC(=O)CC(C)(C)C | 43.8 |
| C=CCCC(=O)O/N=C/C(C)(C)C | 49.9 |
| C#CCCC(=O)O[C@@H](C)CN(C)C | 51.5 |

C11H16N4O3S (±0.8 kcal/mol):

| isomer | ΔH relative to the lowest isomer listed (kcal/mol) |
| --- | --- |
| CS(=O)(=O)[C@@H]1CCCC[C@H]1C(=O)Nc1ncncn1 | 0.0 |
| NS(=O)(=O)[C@@H]1C[C@@H](C(=O)Nc2ccccc2)NCN1 | 8.4 |
| O=C(COc1nnno1)N[C@@H]1C[C@H]2CCCC[C@@H]2S1 | 52.6 |
| Cc1nc(O[C@@H](C[C@H](O)N(C)C)c2nccs2)no1 | 55.1 |
| CS[C@@H]1OCC[C@@H]2CC[C@@H](C(=O)Nc3nnon3)[C@@H]21 | 71.6 |
| C=C[C@@H]1C[C@H](/N=N/c2c[nH]cn2)[C@@H](S(C)(=O)=O)CO1 | 71.9 |

C9H9NO4 (±0.6 kcal/mol):

| isomer | ΔH relative to the lowest isomer listed (kcal/mol) |
| --- | --- |
| O=C(O)Cc1cccnc1CC(=O)O | 0.0 |
| Nc1ccc(OC(=O)CC(=O)O)cc1 | 9.4 |
| CC(=O)Oc1cccc(OC(C)=O)n1 | 13.9 |
| N#C[C@@](O)(CC(=O)O)Cc1ccco1 | 34.8 |
| CC(=O)OCC(=O)/N=C/c1ccco1 | 44.6 |
| O=C(COc1ccccc1)O/N=C\O | 69.2 |
| O=C(O)c1cccc(CC[N+](=O)[O-])c1 | 69.3 |
| O=[N+]([O-])c1ccc([C@@H]2O[C@H]2CO)cc1 | 116.1 |